**Binding of pairs of molecules (computed, gas phase, best geometry found, against the relaxed molecules far apart, from a machine-learned potential, ±0.1 kcal/mol)**

pair: interaction energy (kcal/mol) | closest contact
- CC(=N)N(C)C with toluene, Cc1ccccc1: -5.7 | N···H 2.56 Å
- C=C(C)[SiH2]CCl with pyrrole, c1cc[nH]c1: -6.1 | H···N 2.53 Å
- NCBr with formamide, NC=O: -7.8 | H···O 1.97 Å
- CNC(=O)O with aniline, Nc1ccccc1: -11.4 | H···N 1.83 Å
- O=C(F)CO with acetamide, CC(N)=O: -13.1 | H···O 1.74 Å
- OC1=NCCO1 with phenol, Oc1ccccc1: -13.6 | N···H 1.82 Å
- OCC(F)CO with fluoroform, FC(F)F: -2.3 | O···H 2.33 Å
- fluoroform, FC(F)F with hydrogen peroxide, OO: -4.1 | F···H 2.22 Å
- formate, O=C[O-] with furan, c1ccoc1: -11.0 | O···H 2.10 Å
- hydrogen fluoride, F with methyl formate, COC=O: -9.1 | H···O 1.72 Å
- O=C1C[C@@H]1CO with pyrrole, c1cc[nH]c1: -7.9 | O···H 2.05 Å
- C[SiH2]CCl with acetone, CC(C)=O: -4.9 | H···O 2.49 Å

25
C=C(C)[SiH2]CCl and c1cc[nH]c1, interaction energy -6.1 kcal/mol
C -2.8633 2.2554 -0.6775
C -1.8969 1.3281 -0.7100
C -2.2198 -0.1400 -0.6258
Si -0.1219 1.8761 -0.8418
C 0.7823 1.4616 0.7536
Cl 2.4996 1.9797 0.6222
H -3.9087 1.9788 -0.5879
H -2.6421 3.3130 -0.7416
H -1.7139 -0.6097 0.2195
H -1.8750 -0.6631 -1.5192
H -3.2928 -0.3009 -0.5227
H 0.5733 1.1868 -1.9474
H -0.0769 3.3369 -1.0461
H 0.7857 0.3935 0.9649
H 0.3621 1.9880 1.6072
C 0.7264 -2.5201 1.1318
C 0.7535 -2.3379 -0.2781
C 1.8881 -1.6215 -0.5759
N 2.5497 -1.3805 0.5960
C 1.8476 -1.9103 1.6436
H -0.0175 -3.0480 1.7022
H 0.0326 -2.6976 -0.9911
H 2.2734 -1.2650 -1.5142
H 3.3520 -0.7854 0.6843
H 2.2026 -1.8179 2.6539

13
NCBr and NC=O, interaction energy -7.8 kcal/mol
N 0.4325 0.2509 -2.0349
C -0.8832 -0.1636 -2.0938
Br -1.3263 -1.8871 -1.0306
H 1.0874 -0.3827 -2.4625
H 0.7320 0.5517 -1.1131
H -1.2001 -0.4580 -3.0846
H -1.5613 0.5406 -1.6322
N 0.4643 0.3396 2.9299
C 0.4440 0.1719 1.5937
O 0.8679 0.9941 0.8007
H 0.8419 1.1863 3.3149
H 0.0978 -0.3642 3.5403
H 0.0031 -0.7795 1.2723